**Effects of one substituent (calculated, isolated molecules)**

Length of the C-S bond

substituent	molecule	length of the C-S bond (Å)
fluoro	O=S(=O)(CC(F)(F)F)NCF	1.786
cyclopropyl	O=S(=O)(CC(F)(F)F)NCC1CC1	1.793
H	CNS(=O)(=O)CC(F)(F)F	1.786
bromo	O=S(=O)(CC(F)(F)F)NCBr	1.785
benzyl	O=S(=O)(CC(F)(F)F)NCCc1ccccc1	1.787

Length of the C=O bond

substituent	molecule	length of the C=O bond (Å)
cyano	CC(=O)CC(=O)C#N	1.202
benzyl	CC(=O)CC(=O)Cc1ccccc1	1.210
aminomethyl	CC(=O)CC(=O)CN	1.210
trimethylsilyl	CC(=O)CC(=O)[Si](C)(C)C	1.219
hydroxymethyl	CC(=O)CC(=O)CO	1.208

substituent	molecule	length of the C=O bond (Å)
bromo	CC(=O)CCN(C=O)CBr	1.209
hydroxy	CC(=O)CCN(C=O)CO	1.217
trimethylsilyl	CC(=O)CCN(C=O)C[Si](C)(C)C	1.222
phenoxy	CC(=O)CCN(C=O)COc1ccccc1	1.214
amino	CC(=O)CCN(C=O)CN	1.219